**Bond dissociation enthalpies, computed (isolated molecules, 298.15 K, ±1.9 kJ/mol)**

**CC#CCC(N)O**

bond: radicals formed; bond dissociation enthalpy (kJ/mol)
- C-C: [CH3] + [C]#CCC(N)O; 524.5
- C-C: [C]#CC + [CH2]C(N)O; 530.5
- C-C: [CH2]C#CC + N[CH]O; 322.8
- C-N: CC#CC[CH]O + [NH2]; 375.9
- C-O: CC#CC[CH]N + [OH]; 400.8
- C-H: [CH2]C#CCC(N)O + [H]; 381.7
- C-H: CC#C[CH]C(N)O + [H]; 381.0
- C-H: CC#CC[C](N)O + [H]; 396.2
- N-H: CC#CCC([NH])O + [H]; 427.8
- O-H: CC#CCC(N)[O] + [H]; 450.2

**CC(C)(C)C(C)(N)O**

- C-C: [CH3] + C[C](C)C(C)(N)O; 358.2
- C-C: C[C](C)C + C[C](N)O; 336.2
- C-C: CC(C)(C)[C](N)O + [CH3]; 352.9
- C-N: C[C](O)C(C)(C)C + [NH2]; 363.4
- C-O: C[C](N)C(C)(C)C + [OH]; 393.2
- C-H: [CH2]C(C)(C)C(C)(N)O + [H]; 422.0
- C-H: [CH2]C(N)(O)C(C)(C)C + [H]; 425.3
- N-H: CC(C)(C)C(C)([NH])O + [H]; 423.6
- O-H: CC(C)(C)C(C)(N)[O] + [H]; 434.8

**CC(C)C(N)(O)CC=O**

- C-C: [CH3] + C[CH]C(N)(O)CC=O; 370.4
- C-C: C[CH]C + N[C](O)CC=O; 349.0
- C-N: CC(C)[C](O)CC=O + [NH2]; 367.1
- C-O: CC(C)[C](N)CC=O + [OH]; 398.9
- C-C: CC(C)[C](N)O + [CH2]C=O; 336.1
- C-C: [CH2]C(N)(O)C(C)C + [CH]=O; 360.1
- C-H: [CH2]C(C)C(N)(O)CC=O + [H]; 422.9
- C-H: C[C](C)C(N)(O)CC=O + [H]; 407.1
- N-H: CC(C)C([NH])(O)CC=O + [H]; 429.9
- O-H: CC(C)C(N)([O])CC=O + [H]; 452.8
- C-H: CC(C)C(N)(O)[CH]C=O + [H]; 388.4
- C-H: CC(C)C(N)(O)C[C]=O + [H]; 376.7

**CC(C)CC(N)(O)CO**

- C-C: [CH3] + C[CH]CC(N)(O)CO; 362.1
- C-C: C[CH]C + [CH2]C(N)(O)CO; 364.0
- C-C: [CH2]C(C)C + N[C](O)CO; 357.9
- C-N: CC(C)C[C](O)CO + [NH2]; 361.7
- C-O: CC(C)C[C](N)CO + [OH]; 397.2
- C-C: CC(C)C[C](N)O + [CH2]O; 351.6
- C-O: [CH2]C(N)(O)CC(C)C + [OH]; 409.1
- C-H: [CH2]C(C)CC(N)(O)CO + [H]; 422.2
- C-H: C[C](C)CC(N)(O)CO + [H]; 398.8
- C-H: CC(C)[CH]C(N)(O)CO + [H]; 415.6
- N-H: CC(C)CC([NH])(O)CO + [H]; 427.8
- O-H: CC(C)CC(N)([O])CO + [H]; 441.4
- C-H: CC(C)CC(N)(O)[CH]O + [H]; 396.5
- O-H: CC(C)CC(N)(O)C[O] + [H]; 442.1

**CC(C)CC(N)O**

- C-C: [CH3] + C[CH]CC(N)O; 365.9
- C-C: C[CH]C + [CH2]C(N)O; 367.9
- C-C: [CH2]C(C)C + N[CH]O; 360.5
- C-N: CC(C)C[CH]O + [NH2]; 368.7
- C-O: CC(C)C[CH]N + [OH]; 392.3
- C-H: [CH2]C(C)CC(N)O + [H]; 425.6
- C-H: C[C](C)CC(N)O + [H]; 401.4
- C-H: CC(C)[CH]C(N)O + [H]; 416.9
- C-H: CC(C)C[C](N)O + [H]; 391.9
- N-H: CC(C)CC([NH])O + [H]; 425.5
- O-H: CC(C)CC(N)[O] + [H]; 441.6

**CC(N)(N)O**

- C-C: [CH3] + N[C](N)O; 365.9
- C-N: C[C](N)O + [NH2]; 376.0
- C-O: C[C](N)N + [OH]; 411.5
- C-H: [CH2]C(N)(N)O + [H]; 430.2
- N-H: CC([NH])(N)O + [H]; 432.6
- O-H: CC(N)(N)[O] + [H]; 447.3